Computed forces (±0.009 eV/Å), one bond to hydrogen stretched or pressed. Atoms in the order of the SMILES, hydrogens last

molecule	bond	relaxed length (Å)	length (Å)	force on H, away from its neighbour (eV/Å)	energy above the relaxed shape (eV)
C=C[C@H](O/C=C\C(N)=O)S(C)(=O)=O	C1–H14	1.081	0.951	6.722	0.383